# Electron affinities of radicals (computed, isolated molecules, 298.15 K, machine-learned potential, ±2 kJ/mol)

| radical | anion | electron affinity (kJ/mol) |
| --- | --- | --- |
| O=CC(C[S])c1ccc([N+](=O)[O-])cc1 | O=CC(C[S-])c1ccc([N+](=O)[O-])cc1 | 274.1 |
| O=C[C](CS)c1ccc([N+](=O)[O-])cc1 | O=C[C-](CS)c1ccc([N+](=O)[O-])cc1 | 292.8 |